# Calculated enthalpies of homolysis of C(=Cn1nnc2ccccc21)c1cncc(CCn2ccnc2)c1 (isolated molecules, 298.15 K, ±0.03 eV)

| bond | radicals formed | enthalpy of homolysis (eV) |
| --- | --- | --- |
| C-C | [CH2]c1cncc(C=Cn2nnc3ccccc32)c1 + [CH2]n1ccnc1 | 3.417 |
| C-N | [CH2]Cc1cncc(C=Cn2nnc3ccccc32)c1 + C1=CN=C[N]1 | 3.835 |
| C-H | [CH](Cn1ccnc1)c1cncc(C=Cn2nnc3ccccc32)c1 + hydrogen atom, [H] | 3.958 |
| C-H | [CH](Cc1cncc(C=Cn2nnc3ccccc32)c1)n1ccnc1 + hydrogen atom, [H] | 4.258 |
| C-H | [c]1ncc(C=Cn2nnc3ccccc32)cc1CCn1ccnc1 + hydrogen atom, [H] | 4.645 |
| C-H | [c]1ncc(CCn2ccnc2)cc1C=Cn1nnc2ccccc21 + hydrogen atom, [H] | 4.666 |
| C-N | [CH]=Cc1cncc(CCn2ccnc2)c1 + c1ccc2c(c1)[N]N=N2 | 4.702 |
| C-H | [C](=Cn1nnc2ccccc21)c1cncc(CCn2ccnc2)c1 + hydrogen atom, [H] | 4.728 |
| C-C | [c]1cncc(C=Cn2nnc3ccccc32)c1 + [CH2]Cn1ccnc1 | 4.797 |
| C-H | [C](=Cc1cncc(CCn2ccnc2)c1)n1nnc2ccccc21 + hydrogen atom, [H] | 4.816 |
| C-H | [c]1c(C=Cn2nnc3ccccc32)cncc1CCn1ccnc1 + hydrogen atom, [H] | 4.850 |
| C-H | [c]1ccc2nnn(C=Cc3cncc(CCn4ccnc4)c3)c2c1 + hydrogen atom, [H] | 4.894 |
| C-H | [c]1ccc2c(c1)nnn2C=Cc1cncc(CCn2ccnc2)c1 + hydrogen atom, [H] | 4.907 |
| C-H | [c]1cccc2c1nnn2C=Cc1cncc(CCn2ccnc2)c1 + hydrogen atom, [H] | 4.977 |
| C-H | [c]1cccc2nnn(C=Cc3cncc(CCn4ccnc4)c3)c12 + hydrogen atom, [H] | 5.017 |
| C-H | [c]1cn(CCc2cncc(C=Cn3nnc4ccccc43)c2)cn1 + hydrogen atom, [H] | 5.104 |
| C-H | [c]1nccn1CCc1cncc(C=Cn2nnc3ccccc32)c1 + hydrogen atom, [H] | 5.117 |
| C-H | [c]1cncn1CCc1cncc(C=Cn2nnc3ccccc32)c1 + hydrogen atom, [H] | 5.222 |
| C-C | [CH]=Cn1nnc2ccccc21 + [c]1cncc(CCn2ccnc2)c1 | 5.326 |